**Tautomers, calculated (isolated molecules, 298.15 K, from a machine-learned potential, ±0.7 kcal/mol)**

tautomer A,tautomer B,ΔH (A to B) (kcal/mol),ΔG (A to B) (kcal/mol)
Cc1cc(CCO)c(CCO)c(Cl)c1Oc1nc[nH]n1,Cc1cc(CCO)c(CCO)c(Cl)c1Oc1nnc[nH]1,5.2,5.9
Cc1cc(CCO)c(CCO)c(Cl)c1Oc1ncn[nH]1,Cc1cc(CCO)c(CCO)c(Cl)c1Oc1nnc[nH]1,5.0,5.7
CC1=CC(=CCOC(C)(C)C)NC(C(F)F)=C1,Cc1cc(CCOC(C)(C)C)nc(C(F)F)c1,-21.9,-22.3
Cc1cc(CCS(C)(=O)=O)c(=O)[nH]c1F,Cc1cc(CCS(C)(=O)=O)c(O)nc1F,-4.8,-4.6
CC1=CC(CCS(C)(=O)=O)C(=O)N=C1F,Cc1cc(CCS(C)(=O)=O)c(O)nc1F,-20.8,-20.8
C=C1C=C(Cc2nnn(C(C)S)n2)C(CN)=CN1,Cc1cc(Cc2nnn(C(C)S)n2)c(CN)cn1,-22.6,-22.9
Cc1cc(Cl)nc(C#N)c1SC=C(O)OC(O)Cl,Cc1cc(Cl)nc(C#N)c1SCC(=O)OC(O)Cl,-20.8,-20.7
C=C1C=C(N(C)C)N=C(C(C)C)N1,Cc1cc(N(C)C)nc(C(C)C)n1,-21.4,-22.5
C=C1C=C(N(C)C)NC(C(C)C)=N1,Cc1cc(N(C)C)nc(C(C)C)n1,-27.0,-28.4
CC1=NC(=C(C)C)NC(N(C)C)=C1,Cc1cc(N(C)C)nc(C(C)C)n1,-27.4,-27.4
CC1=CC(N(C)C)=NC(=C(C)C)N1,Cc1cc(N(C)C)nc(C(C)C)n1,-23.0,-22.3